Computed bond dissociation enthalpy by substituent (isolated molecules, 298.15 K, ±0.02 eV)

| substituent | molecule | product | bond dissociation enthalpy (eV) |
| --- | --- | --- | --- |
| H | CC(Cl)C(=O)O | CC(Cl)[C]=O + [OH] | 4.678 |
| trimethylsilyl | C[Si](C)(C)CC(Cl)C(=O)O | C[Si](C)(C)CC(Cl)[C]=O + [OH] | 4.680 |
| cyanomethyl | N#CCCC(Cl)C(=O)O | N#CCCC(Cl)[C]=O + [OH] | 4.692 |
| trifluoromethyl | O=C(O)C(Cl)CC(F)(F)F | O=[C]C(Cl)CC(F)(F)F + [OH] | 4.758 |
| dihydroxyboryl | O=C(O)C(Cl)CB(O)O | O=[C]C(Cl)CB(O)O + [OH] | 4.765 |
| dimethylamino | CN(C)CC(Cl)C(=O)O | CN(C)CC(Cl)[C]=O + [OH] | 4.792 |
| carbamoyl | NC(=O)CC(Cl)C(=O)O | NC(=O)CC(Cl)[C]=O + [OH] | 4.794 |
| formyl | O=CCC(Cl)C(=O)O | O=[C]C(Cl)CC=O + [OH] | 4.798 |

| substituent | molecule | product | bond dissociation enthalpy (eV) |
| --- | --- | --- | --- |
| trimethylsilyl | C[Si](C)(C)c1ccno1 | C[Si](C)(C)c1[c]cno1 + [H] | 5.235 |
| 4-aminophenyl | Nc1ccc(-c2ccno2)cc1 | Nc1ccc(-c2[c]cno2)cc1 + [H] | 5.247 |
| 4-methylphenyl | Cc1ccc(-c2ccno2)cc1 | Cc1ccc(-c2[c]cno2)cc1 + [H] | 5.248 |
| silyl | [SiH3]c1ccno1 | [SiH3]c1[c]cno1 + [H] | 5.250 |
| dihydroxyboryl | OB(O)c1ccno1 | OB(O)c1[c]cno1 + [H] | 5.276 |
| propynyl | CC#Cc1ccno1 | CC#Cc1[c]cno1 + [H] | 5.283 |
| carboxy | O=C(O)c1ccno1 | O=C(O)c1[c]cno1 + [H] | 5.316 |
| hydroxy | Oc1ccno1 | Oc1[c]cno1 + [H] | 5.327 |

| substituent | molecule | product | bond dissociation enthalpy (eV) |
| --- | --- | --- | --- |
| mercapto | CN1CCC(S)C1 | CN1[CH]CC(S)C1 + [H] | 3.935 |
| ethynyl | C#CC1CCN(C)C1 | C#CC1C[CH]N(C)C1 + [H] | 3.944 |
| chloro | CN1CCC(Cl)C1 | CN1[CH]CC(Cl)C1 + [H] | 3.954 |
| hydroxy | CN1CCC(O)C1 | CN1[CH]CC(O)C1 + [H] | 3.961 |
| acetoxy | CC(=O)OC1CCN(C)C1 | CC(=O)OC1C[CH]N(C)C1 + [H] | 3.963 |
| vinyl | C=CC1CCN(C)C1 | C=CC1C[CH]N(C)C1 + [H] | 3.978 |
| nitro | CN1CCC([N+](=O)[O-])C1 | CN1[CH]CC([N+](=O)[O-])C1 + [H] | 3.983 |
| carbamoyl | CN1CCC(C(N)=O)C1 | CN1[CH]CC(C(N)=O)C1 + [H] | 4.062 |